## Computed geometry and vibrations (isolated molecules, Å, at the energy minimum)

### COC(=O)C/C=N\CC=O, C6H9NO3

19
C6H9NO3
C 0.9462 -0.5368 -0.0303
H 1.6830 2.8509 2.6274
C -1.2485 -2.0473 -2.0430
O 0.1493 1.6861 -0.5024
H 0.1641 -1.6199 1.7398
H 1.9255 -0.8529 0.3202
H 0.8664 -0.7277 -1.0951
H -1.4147 -0.1220 -1.2115
H 1.6013 3.3437 0.9125
C -1.7363 -1.1361 -0.9414
H -2.8263 -1.1394 -0.9740
C 1.1744 2.7067 1.6819
O 1.3707 1.3261 1.3468
C 0.7772 0.9425 0.2091
H 0.1135 2.9215 1.7760
N -1.3053 -1.5487 0.3775
O -0.3324 -2.8226 -1.9388
C -0.1183 -1.2905 0.7438
H -1.7900 -1.9337 -2.9984

Harmonic vibrations (cm^-1): 31, 49, 82, 106, 152, 161, 188, 243, 271, 318, 428, 453, 572, 640, 695, 760, 797, 858, 882, 909, 974, 1025, 1065, 1081, 1098, 1186, 1191, 1219, 1264, 1281, 1326, 1353, 1405, 1419, 1477, 1482, 1497, 1500, 1508, 1712, 1782, 1788, 2937, 3004, 3069, 3084, 3100, 3127, 3153, 3172, 3185
Zero-point energy: 94.4 kcal/mol
Entropy at 298.15 K (vibrations below 60 cm^-1 counted as 60): 432.4 J/(mol K)
Rotational constants (GHz): 3.158, 0.672, 0.653

### COC(=O)C/C=N\CCl, C5H8ClNO2

17
C5H8ClNO2
Cl 0.3300 -2.8295 2.2100
C 0.3124 1.1026 -0.3590
N -1.7601 -1.2089 1.6284
H -1.9063 -3.2703 1.7247
C -1.2213 -2.5176 1.3567
C 0.1734 -0.1513 0.4661
C 1.3505 2.0627 -2.2130
H 2.0201 1.7408 -3.0013
C -1.1321 -0.1845 1.2091
H -1.0293 -2.6752 0.2958
H 0.9914 -0.1532 1.1917
H 0.4114 2.4202 -2.6255
H 0.3249 -1.0286 -0.1589
O 1.1255 0.9008 -1.4032
H -1.5809 0.7835 1.4092
O -0.2132 2.1567 -0.1112
H 1.8037 2.8520 -1.6197

Harmonic vibrations (cm^-1): 24, 42, 71, 135, 154, 190, 198, 296, 330, 406, 468, 578, 607, 717, 751, 840, 917, 984, 996, 1020, 1040, 1109, 1186, 1203, 1219, 1226, 1239, 1326, 1360, 1420, 1435, 1481, 1497, 1508, 1514, 1710, 1800, 3052, 3067, 3070, 3121, 3150, 3154, 3170, 3186
Zero-point energy: 82.9 kcal/mol
Entropy at 298.15 K (vibrations below 60 cm^-1 counted as 60): 422.6 J/(mol K)
Rotational constants (GHz): 3.121, 0.575, 0.518

### COC(=O)C/C=N\CF, C5H8FNO2

17
C5H8FNO2
H -1.2115 1.3572 -3.2904
H 0.3736 -2.0747 -0.2326
N 1.3290 -1.7834 1.5007
H 2.8745 -1.0573 2.6151
O -0.8074 -0.7664 -1.8087
H -0.4979 0.4048 1.0676
F 1.4413 0.3427 2.5848
C -0.6260 0.1362 -1.0321
H 1.3782 -1.4338 3.5085
H 0.9662 0.7646 0.2159
C 1.7871 -1.0110 2.5927
C 0.1436 0.0524 0.2615
H -2.6957 0.8877 -2.4466
C -1.8407 1.5578 -2.4274
C 0.6438 -1.3468 0.5261
O -1.0955 1.3779 -1.2167
H -2.1626 2.5922 -2.4185

Harmonic vibrations (cm^-1): 16, 48, 105, 124, 152, 174, 206, 326, 357, 410, 444, 569, 668, 763, 815, 917, 994, 1013, 1015, 1037, 1098, 1111, 1186, 1212, 1227, 1233, 1301, 1360, 1416, 1433, 1440, 1481, 1497, 1501, 1509, 1748, 1798, 3068, 3072, 3082, 3122, 3126, 3143, 3150, 3183
Zero-point energy: 83.8 kcal/mol
Entropy at 298.15 K (vibrations below 60 cm^-1 counted as 60): 413.7 J/(mol K)
Rotational constants (GHz): 4.225, 0.722, 0.624

### COC(=O)C/C=N/CN, C5H10N2O2

19
C5H10N2O2
O -1.1130 -2.5726 0.2462
N 1.1179 1.4018 0.7792
H 1.5692 3.3732 1.2062
H -1.0639 -0.5023 1.8412
H -1.7537 -4.3905 -0.3399
H 0.5597 -0.9839 1.3771
H 3.2398 2.5332 -0.2416
H -2.6751 -3.0316 -1.0430
O -1.2381 -0.8532 -1.1921
N 2.3844 2.9062 -0.6320
C -0.3436 -0.4936 1.0197
H 2.1743 2.3535 -1.4527
H 0.4003 3.1870 -0.1115
H -1.0563 -3.4045 -1.6558
C -0.0371 0.9098 0.6061
C -1.6890 -3.3993 -0.7727
C -0.9415 -1.2921 -0.1103
H -0.8501 1.4801 0.1463
C 1.3157 2.7786 0.3295

Harmonic vibrations (cm^-1): 24, 34, 110, 122, 151, 174, 220, 262, 319, 351, 376, 496, 562, 603, 702, 866, 883, 919, 934, 994, 1030, 1057, 1118, 1151, 1186, 1208, 1222, 1232, 1252, 1358, 1392, 1394, 1415, 1452, 1481, 1497, 1506, 1509, 1674, 1725, 1794, 3008, 3037, 3052, 3068, 3093, 3125, 3151, 3183, 3506, 3590
Zero-point energy: 99.5 kcal/mol
Entropy at 298.15 K (vibrations below 60 cm^-1 counted as 60): 421.8 J/(mol K)
Rotational constants (GHz): 5.018, 0.596, 0.567

### COC(=O)C/C=N\CN, C5H10N2O2

19
C5H10N2O2
O 2.3304 0.0481 -0.9841
N -1.0815 -1.9578 0.0742
H 0.7571 -1.7872 -0.7536
C 1.4493 0.7155 -0.5085
C 0.1207 0.1991 -0.0192
N -3.2776 -2.1322 1.0987
H -1.8125 -0.7931 1.6614
H -2.5641 -0.4729 0.1008
H 2.6960 3.6757 -0.5275
H -2.9390 -2.8754 1.6959
C -0.0608 -1.2758 -0.2566
H -3.6288 -2.5831 0.2641
H -0.6719 0.7742 -0.5029
O 1.5311 2.0426 -0.3361
C -2.1796 -1.2665 0.7469
H 2.9177 2.4669 -1.8234
H 3.6007 2.1667 -0.2174
H 0.0389 0.4352 1.0447
C 2.7740 2.6199 -0.7573

Harmonic vibrations (cm^-1): 2, 37, 60, 105, 149, 172, 213, 274, 311, 360, 428, 466, 576, 604, 747, 789, 873, 924, 926, 982, 1013, 1031, 1102, 1170, 1186, 1210, 1219, 1224, 1232, 1355, 1391, 1406, 1413, 1437, 1479, 1481, 1497, 1509, 1678, 1697, 1803, 3014, 3045, 3059, 3068, 3080, 3150, 3151, 3184, 3507, 3587
Zero-point energy: 99.2 kcal/mol
Entropy at 298.15 K (vibrations below 60 cm^-1 counted as 60): 427.3 J/(mol K)
Rotational constants (GHz): 5.791, 0.588, 0.541

### COC(=O)C/C=N\CO, C5H9NO3

18
C5H9NO3
H 1.4754 2.0722 0.0538
C 1.9335 -0.8390 1.6725
H 1.3754 -0.8766 2.6116
O 1.4989 -1.8327 0.7827
C 0.7534 0.2647 -0.9788
H 0.5372 -1.7612 0.7026
C 1.4244 0.9927 0.1807
O -1.5272 0.8152 -1.2408
N 1.9004 0.5464 1.2650
O -1.0510 -0.8833 0.1342
H 0.7865 0.9028 -1.8570
H 1.2498 -0.6798 -1.1736
H -3.0659 0.7845 0.1531
H -3.4543 1.3477 -1.4975
H 2.9751 -1.0610 1.8961
C -2.9105 0.6188 -0.9091
C -0.6849 -0.0196 -0.6318
H -3.2162 -0.3917 -1.1636

Harmonic vibrations (cm^-1): 35, 99, 129, 162, 176, 220, 233, 317, 378, 446, 464, 636, 706, 714, 761, 861, 868, 949, 985, 1033, 1048, 1062, 1104, 1186, 1203, 1222, 1289, 1296, 1350, 1405, 1432, 1456, 1476, 1486, 1492, 1498, 1507, 1724, 1766, 3033, 3072, 3098, 3104, 3107, 3157, 3173, 3188, 3682
Zero-point energy: 92.6 kcal/mol
Entropy at 298.15 K (vibrations below 60 cm^-1 counted as 60): 399.9 J/(mol K)
Rotational constants (GHz): 3.371, 0.980, 0.861